Calculated geometry and vibrations (gas phase, Å, at the energy minimum):

O/C=C\C=N/CO, C4H7NO2

Harmonic vibrations (cm^-1): 105, 174, 243, 257, 329, 381, 452, 593, 634, 750, 824, 833, 910, 988, 1004, 1019, 1048, 1104, 1134, 1240, 1310, 1362, 1416, 1432, 1441, 1465, 1553, 1657, 1691, 3047, 3100, 3105, 3176, 3198, 3488, 3813
Zero-point energy: 300.7 kJ/mol
Entropy at 298.15 K (vibrations below 60 cm^-1 counted as 60): 342.1 J/(mol K)
Rotational constants (GHz): 3.630, 2.583, 1.646

14
C4H7NO2
O -0.9153 1.2016 -1.2493
C -1.1841 -0.1013 -1.3437
C -0.5365 -1.1693 -0.8367
C 0.7248 -1.2453 -0.0940
N 1.1785 -0.5563 0.8856
C 0.3475 0.4921 1.4304
O 0.6990 1.7349 0.8264
H -0.1807 1.4027 -0.6377
H -2.0498 -0.2724 -1.9695
H -0.9268 -2.1242 -1.1620
H 1.3824 -2.0454 -0.4297
H 0.5195 0.5392 2.5041
H -0.7174 0.3543 1.2337
H 1.6591 1.7894 0.8424

O/C=C\C=N\CO, C4H7NO2

Harmonic vibrations (cm^-1): 62, 116, 194, 265, 284, 389, 447, 490, 590, 770, 855, 902, 990, 1000, 1012, 1069, 1072, 1108, 1146, 1253, 1284, 1381, 1387, 1433, 1468, 1497, 1527, 1632, 1700, 3020, 3054, 3071, 3156, 3208, 3236, 3835
Zero-point energy: 298.5 kJ/mol
Entropy at 298.15 K (vibrations below 60 cm^-1 counted as 60): 354.2 J/(mol K)
Rotational constants (GHz): 6.032, 1.453, 1.240

14
C4H7NO2
O 0.1766 1.2302 1.9448
C -0.3498 0.0664 2.3009
C -0.6675 -0.9276 1.4387
C -0.4546 -0.7889 0.0216
N 0.0558 0.2763 -0.4905
C 0.2298 0.3119 -1.9257
O 1.5911 0.3838 -2.2669
H 0.2764 1.1979 0.9572
H -0.5122 -0.0267 3.3661
H -1.0922 -1.8399 1.8236
H -0.7457 -1.6218 -0.6234
H -0.1513 -0.5952 -2.4002
H -0.3169 1.1758 -2.3103
H 1.9605 1.1577 -1.8358

CC(=O)c1cc(C(=O)O)nc(Cl)n1, C7H5ClN2O3

Harmonic vibrations (cm^-1): 39, 66, 109, 131, 142, 163, 182, 190, 301, 318, 397, 414, 457, 521, 528, 575, 614, 666, 690, 704, 771, 812, 858, 894, 947, 982, 1008, 1047, 1101, 1168, 1202, 1265, 1301, 1354, 1402, 1425, 1442, 1466, 1474, 1584, 1630, 1769, 1844, 3058, 3129, 3177, 3245, 3656
Zero-point energy: 312.3 kJ/mol
Entropy at 298.15 K (vibrations below 60 cm^-1 counted as 60): 454.1 J/(mol K)
Rotational constants (GHz): 0.787, 0.581, 0.335

18
C7H5ClN2O3
C -0.8726 -1.6136 -2.6767
C -1.3001 -0.5967 -1.6645
O -2.3776 -0.0463 -1.6752
C -0.3204 -0.2479 -0.5664
C -0.6803 0.6479 0.4332
C 0.2857 0.8993 1.3901
C 0.0228 1.8477 2.5335
O -1.0281 2.4068 2.6676
O 1.0523 1.9994 3.3644
N 1.4941 0.3289 1.3670
C 1.7186 -0.5077 0.3643
Cl 3.2662 -1.2497 0.3229
N 0.8802 -0.8338 -0.6070
H -1.6765 -1.7619 -3.3895
H -0.6219 -2.5496 -2.1795
H 0.0329 -1.2800 -3.1814
H -1.6509 1.1167 0.4614
H 1.7757 1.4404 3.0358

Cc1ccc(CCCCO)cc1, C11H16O

Harmonic vibrations (cm^-1): 26, 36, 52, 82, 128, 174, 230, 239, 300, 324, 376, 381, 410, 417, 469, 514, 547, 651, 707, 725, 785, 805, 832, 837, 857, 922, 940, 965, 986, 1006, 1017, 1040, 1063, 1065, 1090, 1124, 1134, 1182, 1202, 1204, 1229, 1247, 1269, 1306, 1326, 1343, 1375, 1384, 1396, 1409, 1418, 1423, 1443, 1479, 1490, 1497, 1498, 1502, 1515, 1555, 1620, 1664, 3019, 3026, 3038, 3040, 3042, 3069, 3072, 3083, 3096, 3107, 3128, 3164, 3164, 3180, 3182, 3797
Zero-point energy: 648.6 kJ/mol
Entropy at 298.15 K (vibrations below 60 cm^-1 counted as 60): 461.5 J/(mol K)
Rotational constants (GHz): 1.677, 0.577, 0.529

28
C11H16O
C 2.0189 -3.1046 -1.5844
C 1.0858 -2.2212 -0.8062
C -0.1275 -1.8008 -1.3512
C -0.9735 -0.9509 -0.6477
C -0.6336 -0.4857 0.6253
C -1.5563 0.4421 1.3760
C -1.8703 1.7592 0.6560
C -0.7799 2.8256 0.7286
C 0.5598 2.4442 0.1142
O 0.4522 2.0292 -1.2382
C 0.5705 -0.9213 1.1739
C 1.4156 -1.7737 0.4711
H 1.4688 -3.7747 -2.2427
H 2.6880 -2.5073 -2.2047
H 2.6343 -3.7075 -0.9191
H -0.4168 -2.1464 -2.3356
H -1.9137 -0.6502 -1.0931
H -1.1305 0.6546 2.3595
H -2.4972 -0.0843 1.5534
H -2.7782 2.1797 1.0919
H -2.1043 1.5554 -0.3909
H -0.6056 3.0963 1.7746
H -1.1451 3.7224 0.2247
H 1.2109 3.3175 0.1104
H 1.0528 1.6727 0.7093
H 0.1748 1.1087 -1.2412
H 0.8534 -0.5859 2.1640
H 2.3467 -2.0931 0.9219

C=CC[C@H]1C=C(CCO)C1, C9H14O

Harmonic vibrations (cm^-1): 48, 67, 100, 122, 148, 190, 282, 298, 368, 377, 408, 417, 480, 533, 648, 692, 785, 839, 874, 885, 921, 930, 944, 958, 972, 1014, 1031, 1042, 1070, 1093, 1112, 1133, 1181, 1208, 1222, 1227, 1238, 1277, 1294, 1326, 1331, 1358, 1374, 1395, 1431, 1459, 1470, 1476, 1490, 1517, 1685, 1690, 3006, 3026, 3028, 3042, 3056, 3074, 3090, 3095, 3109, 3137, 3147, 3183, 3231, 3780
Zero-point energy: 552.9 kJ/mol
Entropy at 298.15 K (vibrations below 60 cm^-1 counted as 60): 425.6 J/(mol K)
Rotational constants (GHz): 1.803, 1.073, 0.786

24
C9H14O
C 1.5311 1.3452 1.7185
C 1.2091 0.0514 1.7426
C 1.8943 -1.0111 0.9381
C 1.0511 -1.5006 -0.2425
C -0.4367 -1.6623 0.0082
C -0.7921 -0.7011 -0.8576
C -2.0694 -0.0414 -1.2341
C -2.0135 1.4480 -0.9051
O -1.8077 1.6891 0.4737
C 0.6372 -0.4004 -1.2714
H 0.9980 2.0727 2.3141
H 2.3480 1.7059 1.1062
H 0.3847 -0.2711 2.3702
H 2.8475 -0.6328 0.5621
H 2.1175 -1.8614 1.5872
H 1.5357 -2.3616 -0.7060
H -1.0030 -2.3048 0.6701
H -2.2521 -0.1516 -2.3069
H -2.8991 -0.5041 -0.6983
H -2.9586 1.9240 -1.1574
H -1.2284 1.9241 -1.5019
H -0.9772 1.2726 0.7263
H 1.0004 0.6000 -1.0273
H 0.8834 -0.6287 -2.3089

CN(C)CC(=S)OCc1ccc(F)cc1, C11H14FNOS

Harmonic vibrations (cm^-1): 10, 26, 42, 55, 82, 120, 154, 230, 250, 263, 280, 324, 333, 347, 387, 408, 420, 426, 438, 490, 532, 614, 621, 645, 712, 775, 791, 831, 846, 860, 872, 952, 966, 979, 1020, 1035, 1051, 1066, 1071, 1115, 1122, 1162, 1178, 1203, 1233, 1243, 1254, 1266, 1289, 1304, 1321, 1330, 1349, 1396, 1416, 1445, 1453, 1471, 1487, 1491, 1495, 1504, 1506, 1518, 1554, 1646, 1661, 2944, 2952, 2988, 3071, 3075, 3079, 3083, 3126, 3130, 3132, 3187, 3188, 3216, 3218
Zero-point energy: 616.8 kJ/mol
Entropy at 298.15 K (vibrations below 60 cm^-1 counted as 60): 513.1 J/(mol K)
Rotational constants (GHz): 0.810, 0.330, 0.277

29
C11H14FNOS
C -2.3948 -0.6286 -2.8496
N -1.4851 -0.5665 -1.7190
C -0.1076 -0.6360 -2.1820
C -1.7778 -1.6556 -0.7992
C -1.0171 -1.4998 0.4959
S 0.1082 -2.5516 1.0273
O -1.4087 -0.3894 1.1137
C -0.6667 0.0556 2.2610
C 0.6149 0.7152 1.8382
C 1.8098 0.4332 2.4922
C 2.9910 1.0654 2.1188
C 2.9500 1.9680 1.0729
F 4.0870 2.5763 0.6971
C 1.7818 2.2614 0.3912
C 0.6095 1.6296 0.7851
H -3.4223 -0.5341 -2.5023
H -2.1818 0.1950 -3.5285
H -2.3002 -1.5709 -3.4112
H 0.1044 -1.5771 -2.7117
H 0.5785 -0.5561 -1.3409
H 0.0821 0.1946 -2.8599
H -2.8441 -1.6249 -0.5649
H -1.5364 -2.6382 -1.2232
H -0.4759 -0.7849 2.9257
H -1.3382 0.7633 2.7413
H 1.8234 -0.2977 3.2894
H 3.9291 0.8564 2.6103
H 1.8002 2.9690 -0.4240
H -0.3133 1.8286 0.2565